Reaction energies, computed (isolated molecules, 298.15 K, from a machine-learned potential, ±3 kJ/mol)

reaction: type; reaction enthalpy (kJ/mol)
C=CC1CCCC(C2CC2)C1 + [H][H] ⇌ C=CC1CCCC(CCC)C1: opening of the three-membered ring with hydrogen; -147.5
C=CC1CCCC(C=C)C1 + Br ⇌ C=CC1CCCC(CCBr)C1: addition of hydrogen bromide to the C=C bond; -71.8
C=CC1CCCC(CC)C1 + C ⇌ C=C + CCC1CCCC(C)C1: exchange of groups with methane; 20.4
C=CC1CCCC(Cl)C1 + Br ⇌ CC(Br)C1CCCC(Cl)C1: addition of hydrogen bromide to the C=C bond; -80.9
C=CC1CCCC(F)C1 + C ⇌ C=C + CC1CCCC(F)C1: exchange of groups with methane; 19.4
C=CC1CCCC(N(C)C)C1 + BrBr ⇌ CN(C)C1CCCC(C(Br)CBr)C1: addition of bromine to the C=C bond; -120.0
C=CC1CCCC(N)C1 + O ⇌ NC1CCCC(CCO)C1: addition of water to the C=C bond; -33.4
C=CC1CCCC(NC(C)=O)C1 + [H][H] ⇌ CCC1CCCC(NC(C)=O)C1: hydrogenation of the C=C bond; -125.2
C=CC1CCCC(ON=O)C1 + BrBr ⇌ O=NOC1CCCC(C(Br)CBr)C1: addition of bromine to the C=C bond; -124.2
C=CC1CCCC(OS(=O)(=O)O)C1 + O ⇌ O=S(=O)(O)OC1CCCC(CCO)C1: addition of water to the C=C bond; -50.1
C=CC1CCCC(OS(C)(=O)=O)C1 + Br ⇌ CC(Br)C1CCCC(OS(C)(=O)=O)C1: addition of hydrogen bromide to the C=C bond; -81.0
C=CC1CCCC(S)C1 + O ⇌ CC(O)C1CCCC(S)C1: addition of water to the C=C bond; -47.8